Enthalpies of homolysis of CC(=O)Oc1ncccc1Br, calculated (isolated molecules, 298.15 K, ±0.5 kcal/mol):

bond,radicals formed,enthalpy of homolysis (kcal/mol)
C-H,CC(=O)Oc1nc[c]cc1Br + [H],114.2
C-H,CC(=O)Oc1ncc[c]c1Br + [H],113.9
C-H,CC(=O)Oc1n[c]ccc1Br + [H],109.0
C-H,[CH2]C(=O)Oc1ncccc1Br + [H],98.9
C-O,CC([O])=O + Brc1[c]nccc1,98.8
C-C,[CH3] + O=[C]Oc1ncccc1Br,94.0
C-Br,CC(=O)Oc1[c]cccn1 + [Br],81.8
C-O,C[C]=O + [O]c1ncccc1Br,79.7